Relaxed molecules, calculated positions (Å). Atoms in the order of the SMILES, hydrogens last

# N#C[C@@](N)(F)CCCl

14
N#C[C@@](N)(F)CCCl
N -1.832 0.661 -2.057
C -1.002 0.736 -1.257
C 0.056 0.788 -0.222
N 1.156 1.516 -0.720
F -0.539 1.412 0.890
C 0.479 -0.608 0.215
C -0.667 -1.402 0.808
Cl -0.080 -3.008 1.311
H 1.905 1.554 -0.044
H 0.899 2.448 -1.009
H 0.893 -1.127 -0.646
H 1.269 -0.490 0.956
H -1.460 -1.564 0.084
H -1.074 -0.918 1.689

Triple bond: N1#C2

Angles: N1–C2–C3 178°, C2–C3–N4 109°, C2–C3–F5 105°, C2–C3–C6 112°, N4–C3–F5 112°, N4–C3–C6 111°, F5–C3–C6 107°, C3–C6–C7 112°, C6–C7–Cl8 109°

# N#Cc1ccc(-c2ncccc2C(N)=O)cc1

26
N#Cc1ccc(-c2ncccc2C(N)=O)cc1
N -2.378 -4.819 -2.393
C -1.990 -3.822 -1.950
C -1.510 -2.590 -1.394
C -0.254 -2.104 -1.759
C 0.208 -0.917 -1.213
C -0.577 -0.202 -0.306
C -0.112 1.089 0.257
N -1.049 2.048 0.315
C -0.689 3.262 0.721
C 0.616 3.602 1.062
C 1.577 2.608 1.029
C 1.213 1.317 0.656
C 2.289 0.273 0.739
N 1.969 -0.859 1.413
O 3.403 0.483 0.295
C -1.843 -0.685 0.036
C -2.307 -1.877 -0.496
H 0.348 -2.652 -2.469
H 1.175 -0.534 -1.510
H -1.480 4.000 0.762
H 0.861 4.612 1.354
H 2.606 2.802 1.298
H 2.644 -1.604 1.413
H 1.020 -1.068 1.658
H -2.456 -0.110 0.714
H -3.282 -2.258 -0.228

Double bond: C13=O15
Triple bond: N1#C2
Aromatic bonds: C3:C4, C3:C17, C4:C5, C5:C6, C6:C16, C7:N8, C7:C12, N8:C9, C9:C10, C10:C11, C11:C12, C16:C17

Angles: N1–C2–C3 180°, C2–C3–C4 120°, C2–C3–C17 120°, C4–C3–C17 120°, C3–C4–C5 120°, C4–C5–C6 120°, C5–C6–C7 121°, C5–C6–C16 119°, C7–C6–C16 119°, C6–C7–N8 115°, C6–C7–C12 123°, N8–C7–C12 122°, C7–N8–C9 118°, N8–C9–C10 124°, C9–C10–C11 118°, C10–C11–C12 119°, C7–C12–C11 118°, C7–C12–C13 125°, C11–C12–C13 116°, C12–C13–N14 116°, C12–C13–O15 121°, N14–C13–O15 123°, C6–C16–C17 120°, C3–C17–C16 120°